# Deprotonation enthalpies (computed, isolated molecules, 298.15 K, from a machine-learned potential, ±0.5 kcal/mol)

## CS(=O)c1ccc(N)cc1

ion formed              atom  deprotonation enthalpy (kcal/mol)
CS(=O)c1ccc([NH-])cc1   N     353.9
[CH2-]S(=O)c1ccc(N)cc1  C     372.4

## CSc1ccc(C(C)=O)cc1

ion formed               atom  deprotonation enthalpy (kcal/mol)
[CH2-]C(=O)c1ccc(SC)cc1  C     360.9

## CSc1ccc(C(N)=O)cc1

ion formed              atom  deprotonation enthalpy (kcal/mol)
CSc1ccc(C([NH-])=O)cc1  N     352.1